Bond strengths, computed (gas phase, 298.15 K, from a machine-learned potential, ±0.02 eV)

FCC1CCC1CCl:

bond	radicals formed	bond dissociation enthalpy (eV)
C-Cl	[CH2]C1CCC1CF + chlorine atom, [Cl]	3.660
C-C	FCC1[CH]CC1 + [CH2]Cl	3.942
C-C	[CH2]F + ClCC1[CH]CC1	4.058
C-H	FCC1CCC1[CH]Cl + hydrogen atom, [H]	4.172
C-H	FCC1CC[C]1CCl + hydrogen atom, [H]	4.252
C-H	F[CH]C1CCC1CCl + hydrogen atom, [H]	4.278
C-H	FC[C]1CCC1CCl + hydrogen atom, [H]	4.333
C-H	FCC1C[CH]C1CCl + hydrogen atom, [H]	4.355
C-H	FCC1[CH]CC1CCl + hydrogen atom, [H]	4.370
C-F	fluorine atom, [F] + [CH2]C1CCC1CCl	4.870

cyanocyclobutane, N#CC1CCC1:

bond	radicals formed	bond dissociation enthalpy (eV)
C-H	N#C[C]1CCC1 + hydrogen atom, [H]	3.995
C-H	N#CC1C[CH]C1 + hydrogen atom, [H]	4.363
C-H	N#CC1[CH]CC1 + hydrogen atom, [H]	4.405
C-C	[C]#N + [CH]1CCC1	5.291

NC(=O)C1CCC1C=O:

bond	radicals formed	bond dissociation enthalpy (eV)
C-C	NC(=O)C1[CH]CC1 + formyl radical, [CH]=O	3.777
C-H	NC(=O)C1CC[C]1C=O + hydrogen atom, [H]	3.840
C-H	NC(=O)C1CCC1[C]=O + hydrogen atom, [H]	3.899
C-C	N[C]=O + O=CC1[CH]CC1	3.923
C-H	NC(=O)[C]1CCC1C=O + hydrogen atom, [H]	4.133
C-H	NC(=O)C1C[CH]C1C=O + hydrogen atom, [H]	4.387
C-N	amino radical, [NH2] + O=[C]C1CCC1C=O	4.390
C-H	NC(=O)C1[CH]CC1C=O + hydrogen atom, [H]	4.442
N-H	[NH]C(=O)C1CCC1C=O + hydrogen atom, [H]	4.979

NC(=O)C1CCC1N:

bond	radicals formed	bond dissociation enthalpy (eV)
C-C	N[C]=O + NC1[CH]CC1	3.961
C-N	NC(=O)C1[CH]CC1 + amino radical, [NH2]	3.966
C-H	NC(=O)[C]1CCC1N + hydrogen atom, [H]	4.090
C-H	N[C]1CCC1C(N)=O + hydrogen atom, [H]	4.099
C-N	amino radical, [NH2] + NC1CCC1[C]=O	4.346
N-H	[NH]C1CCC1C(N)=O + hydrogen atom, [H]	4.370
C-H	NC(=O)C1[CH]CC1N + hydrogen atom, [H]	4.430
C-H	NC(=O)C1C[CH]C1N + hydrogen atom, [H]	4.437
N-H	[NH]C(=O)C1CCC1N + hydrogen atom, [H]	4.959

aminocyclobutane, NC1CCC1:

bond	radicals formed	bond dissociation enthalpy (eV)
C-N	amino radical, [NH2] + [CH]1CCC1	3.838
C-H	N[C]1CCC1 + hydrogen atom, [H]	4.033
N-H	[NH]C1CCC1 + hydrogen atom, [H]	4.327
C-H	NC1C[CH]C1 + hydrogen atom, [H]	4.360
C-H	NC1[CH]CC1 + hydrogen atom, [H]	4.369

NC1CCC1C(F)(F)F:

bond	radicals formed	bond dissociation enthalpy (eV)
C-N	amino radical, [NH2] + FC(F)(F)C1[CH]CC1	3.885
C-H	N[C]1CCC1C(F)(F)F + hydrogen atom, [H]	4.029
N-H	[NH]C1CCC1C(F)(F)F + hydrogen atom, [H]	4.371
C-H	NC1[CH]CC1C(F)(F)F + hydrogen atom, [H]	4.391
C-H	NC1C[CH]C1C(F)(F)F + hydrogen atom, [H]	4.412
C-H	NC1CC[C]1C(F)(F)F + hydrogen atom, [H]	4.458
C-C	NC1[CH]CC1 + F[C](F)F	4.490
C-F	NC1CCC1[C](F)F + fluorine atom, [F]	5.523